Electron affinities of radicals, computed (isolated molecules, 298.15 K, ±0.02 eV)

radical: anion; electron affinity (eV)
[C]#CCC(C)(O)OC: [C-]#CCC(C)(O)OC; 3.251
C#CCC(C)([O])OC: C#CCC(C)([O-])OC; 2.670
[CH2]C(=O)OC1OC1Br: [CH2-]C(=O)OC1OC1Br; 2.471